A distorted molecule: calculated positions (Å), displacements from the relaxed shape (Å), forces (eV/Å, ±0.009) and work on the way back, half of force times distance (eV); atoms in the order of the SMILES, hydrogens last

ClCC=C=CC[C@@H]1CO1:

atom  x (Å)   y (Å)   z (Å)   dx (Å)  dy (Å)  dz (Å)  Fx (eV/Å)  Fy (eV/Å)  Fz (eV/Å)  work (eV)
Cl1   -2.664  -1.515  2.982   0.000   0.000   0.000   -0.009     -0.002     -0.001     0.000
C2    -0.983  -1.973  2.545   0.000   0.000   0.000   0.010      0.010      0.006      0.000
C3    -0.873  -2.259  1.085   0.000   0.000   0.000   0.024      0.013      -0.002     0.000
C4    -0.160  -1.513  0.279   0.000   0.000   0.000   -0.019     -0.006     0.014      0.000
C5    0.539   -0.746  -0.517  0.000   0.000   0.000   0.031      -0.007     -0.001     0.000
C6    -0.028  0.452   -1.230  0.000   0.000   0.000   -0.023     0.017      -0.021     0.000
C7    0.673   1.712   -0.803  0.000   0.000   0.000   -0.118     0.158      0.158      0.000
C8    1.001   2.766   -1.759  0.000   0.000   0.000   0.697      3.561      1.611      0.000
O9    2.009   1.865   -1.290  0.000   0.000   0.000   -0.141     0.313      -0.221     0.000
H10   -0.344  -1.146  2.835   0.000   0.000   0.000   -0.002     0.006      0.000      0.000
H11   -0.751  -2.847  3.146   0.000   0.000   0.000   -0.001     -0.008     -0.001     0.000
H12   -1.409  -3.118  0.702   0.000   0.000   0.000   -0.012     -0.013     -0.010     0.000
H13   1.590   -0.960  -0.673  0.000   0.000   0.000   0.001      -0.003     0.000      0.000
H14   -1.095  0.537   -1.021  0.000   0.000   0.000   0.003      0.008      -0.002     0.000
H15   0.104   0.332   -2.307  0.000   0.000   0.000   -0.004     -0.005     0.005      0.000
H16   0.558   1.986   0.241   0.000   0.000   0.000   0.004      -0.008     -0.019     0.000
H17   0.724   2.638   -2.797  0.000   0.000   0.000   0.063      0.291      -0.007     0.000
H18   1.140   4.093   -1.314  0.031   0.306   0.102   -0.502     -4.327     -1.509     0.747

Sum of the work: 0.747 eV. Energy above the relaxed shape: 1.015 eV